## Acidities, calculated (isolated molecules, 298.15 K, from a machine-learned potential, ±0.5 kcal/mol)

### C=CCOC(=O)C(N)[N+](=O)[O-]

{"ion_formed": "C=CCOC(=O)[C-](N)[N+](=O)[O-]", "atom": "C", "deprotonation_enthalpy_kcal_per_mol": 338.8}

### CCNC(=O)OCCc1ccccc1

{"ion_formed": "CC[N-]C(=O)OCCc1ccccc1", "atom": "N", "deprotonation_enthalpy_kcal_per_mol": 357.1}

### CC(=O)CC(N)CC(C)(C)C

{"ion_formed": "CC(=O)[CH-]C(N)CC(C)(C)C", "atom": "C", "deprotonation_enthalpy_kcal_per_mol": 359.7}
{"ion_formed": "[CH2-]C(=O)CC(N)CC(C)(C)C", "atom": "C", "deprotonation_enthalpy_kcal_per_mol": 361.1}
{"ion_formed": "CC(=O)CC([NH-])CC(C)(C)C", "atom": "N", "deprotonation_enthalpy_kcal_per_mol": 383.0}

### NCC(=O)NCCF

{"ion_formed": "NCC(=O)[N-]CCF", "atom": "N", "deprotonation_enthalpy_kcal_per_mol": 353.1}
{"ion_formed": "N[CH-]C(=O)NCCF", "atom": "C", "deprotonation_enthalpy_kcal_per_mol": 373.7}

### Fc1ccnc(S)c1

{"ion_formed": "Fc1ccnc([S-])c1", "atom": "S", "deprotonation_enthalpy_kcal_per_mol": 335.6}